**Bond dissociation enthalpy by substituent (computed, isolated molecules, 298.15 K, ±0.03 eV)**

substituent	molecule	product	bond dissociation enthalpy (eV)
dimethylamino	CCOC(=O)c1cccc(N(C)C)c1	CC[O] + CN(C)c1cccc([C]=O)c1	4.349
methyl	CCOC(=O)c1cccc(C)c1	CC[O] + Cc1cccc([C]=O)c1	4.356
tert-butyl	CCOC(=O)c1cccc(C(C)(C)C)c1	CC[O] + CC(C)(C)c1cccc([C]=O)c1	4.359
methylthio	CCOC(=O)c1cccc(SC)c1	CC[O] + CSc1cccc([C]=O)c1	4.363
phenyl	CCOC(=O)c1cccc(-c2ccccc2)c1	CC[O] + O=[C]c1cccc(-c2ccccc2)c1	4.365
hydroxymethyl	CCOC(=O)c1cccc(CO)c1	CC[O] + O=[C]c1cccc(CO)c1	4.366
acetoxy	CCOC(=O)c1cccc(OC(C)=O)c1	CC[O] + CC(=O)Oc1cccc([C]=O)c1	4.374
acetamido	CCOC(=O)c1cccc(NC(C)=O)c1	CC[O] + CC(=O)Nc1cccc([C]=O)c1	4.376
fluoro	CCOC(=O)c1cccc(F)c1	CC[O] + O=[C]c1cccc(F)c1	4.382
bromo	CCOC(=O)c1cccc(Br)c1	CC[O] + O=[C]c1cccc(Br)c1	4.385
carbamoyl	CCOC(=O)c1cccc(C(N)=O)c1	CC[O] + NC(=O)c1cccc([C]=O)c1	4.389
cyano	CCOC(=O)c1cccc(C#N)c1	CC[O] + N#Cc1cccc([C]=O)c1	4.417

substituent	molecule	product	bond dissociation enthalpy (eV)
dihydroxyboryl	OB(O)COCc1ccc(C(F)(F)F)cc1	OB(O)[CH]OCc1ccc(C(F)(F)F)cc1 + [H]	3.849
methyl	CCOCc1ccc(C(F)(F)F)cc1	C[CH]OCc1ccc(C(F)(F)F)cc1 + [H]	4.138
tert-butyl	CC(C)(C)COCc1ccc(C(F)(F)F)cc1	CC(C)(C)[CH]OCc1ccc(C(F)(F)F)cc1 + [H]	4.175
trifluoromethyl	FC(F)(F)COCc1ccc(C(F)(F)F)cc1	FC(F)(F)[CH]OCc1ccc(C(F)(F)F)cc1 + [H]	4.179
H	COCc1ccc(C(F)(F)F)cc1	[CH2]OCc1ccc(C(F)(F)F)cc1 + [H]	4.198
cyanomethyl	N#CCCOCc1ccc(C(F)(F)F)cc1	N#CC[CH]OCc1ccc(C(F)(F)F)cc1 + [H]	4.204
trifluoromethoxy	FC(F)(F)OCOCc1ccc(C(F)(F)F)cc1	FC(F)(F)O[CH]OCc1ccc(C(F)(F)F)cc1 + [H]	4.276